**Reaction enthalpies from bond strengths (calculated, isolated molecules, 298.15 K, bond dissociation enthalpies in kJ/mol, from a machine-learned potential, ±1.9 kJ/mol)**

CC(N)C(F)(F)F + O (water) → CC(NO)C(F)(F)F + [H][H] (hydrogen): ΔH 230 kJ/mol
  broken: N-H in CC(N)C(F)(F)F 433, O-H in O (water) 496
  formed: N-O in CC(NO)C(F)(F)F 264, H-H in [H][H] (hydrogen) 435